Bonds broken and formed (calculated, isolated molecules, 298.15 K, bond dissociation enthalpies in kJ/mol, ±3 kJ/mol)

CC(=O)NCCc1cccc(OC(C)=O)c1 + Cl -> CC(=O)Oc1cccc(CCl)c1 + CNC(C)=O; broken C-C in CC(=O)NCCc1cccc(OC(C)=O)c1 314.6, Cl-H in Cl 431.1; formed C-Cl in CC(=O)Oc1cccc(CCl)c1 299.5, C-H in CNC(C)=O 391.9; ΔH 745.7 - 691.4 = 54.3 kJ/mol